Geometry (calculated, gas phase, Å, at the energy minimum)

29
C14H11N3O
H -1.1501 -3.5065 -1.8358
C 1.6954 0.4845 2.3577
H -1.3679 -3.0421 0.7013
H 3.0719 1.3178 3.7639
N 4.7688 4.2019 2.7695
H 2.7400 3.4175 0.0485
C 1.5132 1.6766 0.2625
C -2.9929 -0.1353 -2.2187
N 0.1688 -0.2620 0.5743
H -2.5761 0.1433 -0.1249
H -0.1858 -0.0341 -0.3391
O 0.1590 -1.9179 2.1629
C -2.8895 -0.9918 -3.3089
H 1.4063 -0.3358 2.9913
H -3.5122 0.8072 -2.3162
C -2.4580 -0.4977 -0.9876
H -2.1576 -2.8854 -4.0072
H -3.3173 -0.7131 -4.2607
C -2.2401 -2.2133 -3.1653
C -0.2620 -1.4453 1.1265
C 3.9856 3.4273 2.4101
C 1.1290 0.6125 1.0868
H 1.0761 1.7748 -0.7228
C 2.6322 1.4150 2.7820
C 3.0159 2.4741 1.9601
C -1.6774 -2.5687 -1.9457
C 2.4469 2.6005 0.6911
N -1.2390 -2.0927 0.3960
C -1.7831 -1.7115 -0.8515

Structure: N#Cc1ccc(NC(=O)Nc2ccccc2)cc1

23
C11H8N2O2
H -1.1013 -3.9665 -1.2835
C -0.3376 2.5627 0.9322
C -0.4141 -3.1377 -1.1905
O -0.3750 4.8330 1.2969
C 0.1037 -0.9475 -0.3046
C 0.0517 1.5215 0.1103
C 1.6862 -2.0962 -1.7282
H 2.0268 -0.1662 -0.8618
N -0.0242 3.9401 0.5411
H -1.3357 3.1511 2.7407
H -1.2024 -0.9090 2.0768
C -0.9586 0.0828 1.7175
C 0.8134 -3.1729 -1.8425
O 0.5679 4.1053 -0.5151
H 1.0879 -4.0325 -2.4366
H 0.5700 1.7274 -0.8138
C -1.0301 2.3293 2.1111
C -0.7673 -2.0326 -0.4262
H 2.6446 -2.1196 -2.2270
C -0.2693 0.2272 0.5077
C 1.3339 -0.9906 -0.9648
N -1.3368 1.0924 2.5019
H -1.7337 -2.0014 0.0584

Structure: O=[N+]([O-])c1cncc(-c2ccccc2)c1

18
C6H8O3S
H 1.7000 0.9882 1.0608
S -0.9122 -0.4858 1.8819
H 0.1260 0.5271 -1.5089
H 1.9440 1.7681 -0.5173
C 0.1455 -2.2176 -1.0711
O 2.0579 -1.2951 0.0187
H 0.6742 -3.1603 -0.9763
C -0.9700 0.4369 0.3092
H -1.8629 0.1721 -0.2478
C 0.9579 -1.1143 -0.4517
O -1.8962 2.5904 0.9633
O 0.2928 2.4055 0.5141
C 1.2077 1.3524 0.1620
C -0.9605 1.9227 0.6359
C 0.3378 0.2712 -0.4666
H -0.8272 -2.2861 -0.5836
H -0.0286 -1.9959 -2.1249
H -1.9861 0.1205 2.4021

Structure: CC(=O)[C@@H]1COC(=O)[C@@H]1S

18
C6H8O3S
H 1.2120 -2.4596 -2.0590
H -1.2331 -1.0229 1.6944
S 0.1445 1.9360 -1.5061
C -1.0675 1.7406 0.9822
O -0.9143 0.9855 2.0877
H 2.3120 -1.6929 -0.8854
H -0.5793 3.0305 -1.2350
H 1.2542 0.2436 0.4678
O -0.6491 -2.2349 -0.3518
H 0.2930 -0.6093 2.5166
H -1.5598 0.4677 -0.6330
C 1.3758 -1.5870 -1.4354
O -1.4853 2.8592 0.9990
C 0.2439 -1.4252 -0.4624
H 1.4683 -0.6917 -2.0524
C -0.6508 0.9298 -0.2386
C 0.2424 -0.1529 0.3704
C -0.4070 -0.3165 1.7410

Structure: CC(=O)[C@@H]1COC(=O)[C@H]1S

41
C13H21N5OS
H 2.9177 -0.5626 -0.8422
C 2.1835 2.0216 -1.1135
H -0.0983 -4.1656 -0.5557
H -3.8833 2.3050 0.0401
C -3.9306 -0.2356 1.0826
H -2.3517 2.7784 0.7951
H 2.7044 -3.0475 -0.9625
C 1.8596 -0.4599 -1.1040
C 1.7838 3.3438 -0.5664
H 0.0461 -1.5812 -0.8717
H -4.9817 -0.0818 0.8451
H 1.4154 -3.1533 -2.1653
H 3.2406 1.8656 -0.8910
N -0.8389 0.9076 -0.0629
H 2.1588 -1.5685 1.2930
O 2.1618 4.4451 -1.2012
H -2.2464 1.4602 -1.5277
H 1.4113 -4.9909 -0.1992
C 1.3631 0.8717 -0.5459
H 0.4448 -1.2103 1.4568
H 2.0797 2.0522 -2.1986
C 1.6200 -3.0013 -1.1054
N 1.6288 5.5005 -0.4069
C -3.3022 1.0187 1.6773
C 1.0977 -1.6660 -0.5804
H 1.4006 0.8735 0.5451
C -2.2278 1.0692 -0.5107
H 1.7979 -0.4246 -2.1955
N 1.0315 4.9692 0.5492
C 1.1614 -1.8476 0.9413
H -2.3822 0.7557 2.1980
H 1.6841 -3.7714 1.8284
H -0.0422 -3.5192 1.6937
N 1.0935 3.5920 0.5037
S -3.0236 -0.5628 -0.4684
H -3.8369 -1.1005 1.7338
N -0.0256 1.0647 -0.9845
C -2.9697 1.9291 0.5027
C 0.9232 -4.0176 -0.2031
C 0.9079 -3.3524 1.1894
H -3.9762 1.4969 2.3873

Structure: C1CCC(C[C@@H](Cc2nnno2)/N=N/[C@@H]2CCCS2)C1